## Bond dissociation enthalpy by substituent, calculated (gas phase, 298.15 K, machine-learned potential, ±1.8 kJ/mol)

substituent	molecule	product	bond dissociation enthalpy (kJ/mol)
phenyl	CSCC(C)c1ccccc1	CSC[CH]c1ccccc1 + [CH3]	319
ethynyl	C#CC(C)CSC	C#C[CH]CSC + [CH3]	322
acetyl	CSCC(C)C(C)=O	CSC[CH]C(C)=O + [CH3]	331
formyl	CSCC(C)C=O	CSC[CH]C=O + [CH3]	333
methylthio	CSCC(C)SC	CS[CH]CSC + [CH3]	341
amino	CSCC(C)N	CSC[CH]N + [CH3]	342
carbamoyl	CSCC(C)C(N)=O	CSC[CH]C(N)=O + [CH3]	344
methoxy	COC(C)CSC	CO[CH]CSC + [CH3]	353
tert-butyl	CSCC(C)C(C)(C)C	CSC[CH]C(C)(C)C + [CH3]	356
cyclopropyl	CSCC(C)C1CC1	CSC[CH]C1CC1 + [CH3]	356
dimethylphosphoryl	CSCC(C)P(C)(C)=O	CSC[CH]P(C)(C)=O + [CH3]	358
hydroxy	CSCC(C)O	CSC[CH]O + [CH3]	360
nitro	CSCC(C)[N+](=O)[O-]	CSC[CH][N+](=O)[O-] + [CH3]	362
methyl	CSCC(C)C	C[CH]CSC + [CH3]	364
hydroxymethyl	CSCC(C)CO	CSC[CH]CO + [CH3]	367
aminomethyl	CSCC(C)CN	CSC[CH]CN + [CH3]	367
H	CCCSC	[CH3] + [CH2]CSC	370
bromo	CSCC(C)Br	CSC[CH]Br + [CH3]	373
acetoxy	CSCC(C)OC(C)=O	CSC[CH]OC(C)=O + [CH3]	375
trifluoromethyl	CSCC(C)C(F)(F)F	CSC[CH]C(F)(F)F + [CH3]	379